**Vibrations (computed, gas phase, harmonic)**

C#C[C@H](C=C)C[C@@H](C=C)P(C)C, C11H17P

Frequencies (harmonic, cm-1): 27, 46, 62, 83, 106, 120, 157, 175, 202, 207, 222, 243, 262, 286, 300, 325, 379, 407, 485, 528, 598, 615, 642, 653, 660, 690, 730, 742, 816, 830, 874, 910, 928, 939, 946, 966, 985, 995, 1017, 1028, 1045, 1106, 1123, 1149, 1186, 1262, 1264, 1312, 1318, 1325, 1326, 1328, 1369, 1384, 1448, 1459, 1465, 1471, 1479, 1482, 1490, 1680, 1692, 2171, 3018, 3023, 3025, 3029, 3036, 3073, 3115, 3118, 3120, 3124, 3135, 3144, 3146, 3158, 3234, 3246, 3461
Zero-point energy: 6.678 eV
Entropy at 298.15 K (vibrations below 60 cm^-1 counted as 60): 517.2 J/(mol K)
Rotational constants (GHz): 1.192, 0.457, 0.427

C=CCCOC(=O)COC(C)=O, C8H12O4

Frequencies (harmonic, cm-1): 15, 51, 55, 64, 76, 90, 119, 135, 224, 263, 307, 333, 372, 407, 465, 495, 592, 602, 662, 676, 734, 840, 860, 872, 925, 937, 976, 1011, 1023, 1055, 1060, 1073, 1093, 1130, 1167, 1230, 1268, 1280, 1302, 1314, 1323, 1371, 1402, 1412, 1432, 1462, 1472, 1482, 1485, 1488, 1499, 1695, 1807, 1819, 3044, 3067, 3081, 3092, 3096, 3142, 3144, 3146, 3152, 3163, 3184, 3236
Zero-point energy: 5.322 eV
Entropy at 298.15 K (vibrations below 60 cm^-1 counted as 60): 490.2 J/(mol K)
Rotational constants (GHz): 1.767, 0.464, 0.416